Computed geometry (gas phase, Å, at the energy minimum)

29
C13H14O2
H 1.017 -1.362 -1.130
H -1.686 -2.699 -1.412
H -1.786 2.187 2.398
C 2.295 1.492 0.156
H 2.239 2.111 1.043
H 3.826 1.368 -2.865
C 1.535 0.325 0.086
H -0.283 1.542 3.260
C 3.187 1.078 -2.044
C -2.436 -3.174 -0.760
C -3.023 -2.322 0.268
H 2.479 -0.704 -3.009
H -3.131 -0.424 1.213
H 0.287 -1.084 1.086
C -2.695 -1.029 0.424
C -0.905 1.560 2.375
H -3.755 -2.759 0.930
O -1.823 -0.400 -0.385
C 2.431 -0.085 -2.124
C 3.118 1.867 -0.899
H 3.705 2.772 -0.829
H -2.329 1.518 0.225
C -1.438 0.910 0.057
C 1.609 -0.458 -1.064
O -2.736 -4.342 -0.911
C 0.617 -0.053 1.224
H -0.876 1.322 -0.778
H 1.150 -0.003 2.174
C -0.591 0.845 1.293

Structure: C=C(CO/C=C\C=O)Cc1ccccc1